**Reaction energies, computed (gas phase, 298.15 K, from a machine-learned potential, ±3 kJ/mol)**

reaction,heat of reaction (kJ/mol)
COCC(O)=CC(C)=O + hydrogen bromide (Br) → COCC(O)(Br)CC(C)=O,-29
COCC(O)=CC(C)=O + methane (C) → CC(=O)C=CO + CCOC,29
COCC(O)=CC(C)=O + bromine (BrBr) → COCC(O)(Br)C(Br)C(C)=O,-69
COCC(O)=CC(C)=O + methylamine (CN) → CN=C(C)C=C(O)COC + water (O),-3
NC(=O)COCC1CC1 + hydrogen ([H][H]) → CC(C)COCC(N)=O,-159
NC(=O)COCC1CC1 + methane (C) → CCOCC1CC1 + formamide (NC=O),36
NC(=O)COCC1CC1 + hydrogen ([H][H]) → CCCCOCC(N)=O,-152
NC(=O)COCC1CC1 + chlorine (ClCl) → NC(=O)COC(Cl)C1CC1 + hydrogen chloride (Cl),-140